## Reaction enthalpies from bond strengths, calculated (isolated molecules, 298.15 K, bond dissociation enthalpies in kJ/mol, ±2 kJ/mol)

CSC(O)CCl + Cl (hydrogen chloride) -> ClCCl (dichloromethane) + CSCO; broken C-C in CSC(O)CCl 345.5, Cl-H in Cl (hydrogen chloride) 431.1; formed C-Cl in ClCCl (dichloromethane) 329.8, C-H in CSCO 389.3; ΔH 776.6 - 719.1 = 57.5 kJ/mol

CCC=CC(=O)CCN + CCl (chloromethane) -> CCC=CC(C)=O + NCCCl; broken C-C in CCC=CC(=O)CCN 354.8, C-Cl in CCl (chloromethane) 349.7; formed C-C in CCC=CC(C)=O 350.8, C-Cl in NCCCl 359.6; ΔH 704.5 - 710.4 = -5.9 kJ/mol